Conformers of CC(C)[C@H]1C[N@]1CC(=O)O (computed, gas phase, atoms numbered as in the SMILES, hydrogens last, from a machine-learned potential, ±0.4 kJ/mol)

conformer	shape	ΔE (kJ/mol)
1	C1-C2-C4-C5 -152°; C5-N6-C7-C8 -172°; N6-C7-C8-O9 163°; C7-C8-O10-H23 3°; hydrogen bond O10-H···N6 1.94 Å	0.0
2	C1-C2-C4-C5 88°; C5-N6-C7-C8 102°; N6-C7-C8-O9 -166°; C7-C8-O10-H23 -2°; hydrogen bond O10-H···N6 1.94 Å	0.5
3	C1-C2-C4-C5 -23°; C5-N6-C7-C8 99°; N6-C7-C8-O9 -165°; C7-C8-O10-H23 -2°; hydrogen bond O10-H···N6 1.95 Å	3.9
4	C1-C2-C4-C5 -150°; C5-N6-C7-C8 -173°; N6-C7-C8-O9 163°; C7-C8-O10-H23 4°; hydrogen bond O10-H···N6 1.94 Å	4.0
5	C1-C2-C4-C5 -152°; C5-N6-C7-C8 -155°; N6-C7-C8-O9 12°; C7-C8-O10-H23 -178°	5.1